Computed positions (Å), relaxed molecules. Atoms in no particular order

Positions:
H1 0.782 0.685 -0.957
H2 -1.390 -0.018 -2.698
O3 0.791 1.431 2.946
H4 -1.595 -1.648 0.619
H5 0.338 -0.399 -2.859
C6 -1.706 -1.484 -0.452
H7 -2.562 -0.818 -0.617
O8 -1.882 1.722 -0.736
C9 0.025 0.210 -0.326
H10 2.532 -0.594 1.971
H11 2.874 1.496 1.312
C12 2.171 -0.281 0.990
H13 -1.922 -2.445 -0.913
C14 0.667 -0.085 1.032
N15 -0.470 -0.960 -1.016
H16 -0.857 -1.696 -2.923
N17 -0.732 1.774 1.256
C18 -1.003 1.307 -0.024
O19 2.832 0.898 0.560
C20 0.292 1.103 1.897
H21 0.203 -0.969 1.476
C22 -0.610 -0.746 -2.452
H23 2.409 -1.058 0.266
H24 -1.190 2.579 1.653

Bonds of each atom but hydrogen, with their lengths:
O3: C20 1.207
C6: H4 1.089, H7 1.097, H13 1.088, N15 1.456
O8: C18 1.205
C9: H1 1.094, C14 1.531, N15 1.446, C18 1.533
C12: H10 1.091, C14 1.517, O19 1.418, H23 1.088
C14: C9 1.531, C12 1.517, C20 1.517, H21 1.093
N15: C6 1.456, C9 1.446, C22 1.459
N17: C18 1.389, C20 1.382, H24 1.008
C18: O8 1.205, C9 1.533, N17 1.389
O19: H11 0.962, C12 1.418
C20: O3 1.207, C14 1.517, N17 1.382
C22: H2 1.095, H5 1.088, N15 1.459, H16 1.089

Double bonds: O3=C20, O8=C18

SMILES: CN(C)[C@H]1C(=O)NC(=O)[C@@H]1CO

Atoms in the order of the SMILES: C6, N15, C22, C9, C18, O8, N17, C20, O3, C14, C12, O19

---

Positions:
H1 2.488 -3.145 0.039
H2 1.120 0.285 1.077
C3 0.804 -1.761 0.374
H4 0.117 -2.385 -0.183
H5 -2.686 2.617 -0.058
C6 -0.769 1.686 -0.102
H7 -1.187 -0.349 -0.844
O8 1.278 -2.351 1.594
C9 -0.526 0.233 -0.219
C10 2.193 -2.217 0.513
H11 2.974 -1.482 0.662
C12 0.488 -0.331 0.447
F13 -2.602 1.363 -1.632
O14 -0.071 2.435 0.550
C15 -1.973 2.278 -0.810
H16 -1.649 3.127 -1.408

Bonds of each atom but hydrogen, with their lengths:
C3: H4 1.082, O8 1.436, C10 1.469, C12 1.466
C6: C9 1.478, O14 1.214, C15 1.517
O8: C3 1.436, C10 1.423
C9: C6 1.478, H7 1.080, C12 1.338
C10: H1 1.083, C3 1.469, O8 1.423, H11 1.083
C12: H2 1.084, C3 1.466, C9 1.338
F13: C15 1.382
O14: C6 1.214
C15: H5 1.090, C6 1.517, F13 1.382, H16 1.088

Double bonds: C6=O14, C9=C12

SMILES: O=C(/C=C/[C@H]1CO1)CF

Atoms in the order of the SMILES: O14, C6, C9, C12, C3, C10, O8, C15, F13

---

Positions:
H1 0.944 0.204 -2.073
H2 3.016 0.431 0.933
H3 -0.615 0.635 -2.772
H4 1.704 -1.405 -0.735
H5 -0.658 -2.559 1.797
H6 -0.306 -2.425 0.018
H7 -3.034 1.037 0.590
C8 -0.115 2.372 0.010
H9 -3.036 -0.315 -0.540
H10 -0.471 3.078 -0.741
C11 -0.277 -0.467 1.091
C12 2.110 -1.147 0.240
C13 1.031 -1.202 1.282
C14 -0.220 -1.978 1.000
C15 -2.628 0.680 -0.358
H16 2.888 -1.878 0.476
C17 -0.132 0.059 -1.981
H18 1.392 -1.247 2.304
H19 -0.359 -0.994 -2.159
H20 -0.438 2.734 0.987
H21 -0.697 -0.120 2.032
O22 2.682 0.148 0.080
H23 -2.994 1.342 -1.145
H24 0.975 2.371 -0.013
Si25 -0.758 0.651 -0.322

Bonds of each atom but hydrogen, with their lengths:
C8: H10 1.090, H20 1.091, H24 1.090, Si25 1.867
C11: C13 1.512, C14 1.515, H21 1.087, Si25 1.865
C12: H4 1.087, C13 1.501, H16 1.093, O22 1.425
C13: C11 1.512, C12 1.501, C14 1.499, H18 1.085
C14: H5 1.079, H6 1.082, C11 1.515, C13 1.499
C15: H7 1.091, H9 1.091, H23 1.092, Si25 1.871
C17: H1 1.090, H3 1.091, H19 1.092, Si25 1.869
O22: H2 0.959, C12 1.425
Si25: C8 1.867, C11 1.865, C15 1.871, C17 1.869

SMILES: C[Si](C)(C)[C@H]1C[C@H]1CO

Atoms in the order of the SMILES: C17, Si25, C8, C15, C11, C14, C13, C12, O22

---

Positions:
H1 2.009 -0.632 -0.823
H2 -0.017 -1.689 0.150
C3 -1.091 1.391 2.817
H4 -2.297 0.269 0.696
C5 -0.698 -0.891 -0.161
C6 0.114 0.344 -0.561
H7 1.911 0.965 -1.554
H8 0.238 2.119 0.711
C9 1.402 -1.809 -3.088
H10 -1.966 -1.200 1.614
C11 -0.477 0.396 1.848
H12 0.122 -0.321 2.417
H13 0.428 0.013 -3.389
H14 -0.323 1.935 3.368
H15 -1.696 2.121 2.277
H16 -1.734 0.892 3.543
H17 1.125 -2.213 -4.052
H18 1.484 0.930 1.037
H19 -1.308 -1.279 -0.976
H20 1.997 -2.436 -2.438
C21 -1.502 -0.400 1.037
C22 0.430 1.047 0.779
H23 -0.539 0.996 -1.151
C24 1.357 0.036 -1.391
C25 1.029 -0.586 -2.711

Bonds of each atom but hydrogen, with their lengths:
C3: C11 1.519, H14 1.091, H15 1.091, H16 1.091
C5: H2 1.094, C6 1.531, H19 1.089, C21 1.524
C6: C5 1.531, C22 1.546, H23 1.095, C24 1.526
C9: H17 1.081, H20 1.082, C25 1.333
C11: C3 1.519, H12 1.094, C21 1.530, C22 1.546
C21: H4 1.094, C5 1.524, H10 1.090, C11 1.530
C22: C6 1.546, H8 1.091, C11 1.546, H18 1.091
C24: H1 1.093, C6 1.526, H7 1.094, C25 1.496
C25: C9 1.333, H13 1.086, C24 1.496

Double bond: C9=C25

SMILES: C=CC[C@H]1CC[C@H](C)C1

Atoms in the order of the SMILES: C9, C25, C24, C6, C5, C21, C11, C3, C22